Computed vibrations (gas phase, harmonic):

**CC(C)CC(=O)O/N=C/c1ccncc1, C11H14N2O2**

Frequencies (harmonic, cm-1): 17, 25, 49, 53, 92, 106, 143, 190, 214, 231, 247, 265, 322, 340, 364, 382, 419, 444, 493, 540, 586, 644, 676, 740, 752, 830, 848, 868, 891, 898, 936, 957, 970, 972, 985, 989, 1003, 1006, 1009, 1089, 1105, 1113, 1140, 1182, 1210, 1230, 1245, 1262, 1263, 1325, 1359, 1373, 1374, 1407, 1409, 1425, 1442, 1464, 1496, 1502, 1513, 1520, 1531, 1599, 1647, 1672, 1846, 3027, 3029, 3039, 3056, 3088, 3099, 3107, 3115, 3123, 3127, 3176, 3182, 3194, 3216
Zero-point energy: 621.0 kJ/mol
Entropy at 298.15 K (vibrations below 60 cm^-1 counted as 60): 515.9 J/(mol K)
Rotational constants (GHz): 2.474, 0.183, 0.176

**C/C=N/OC(=O)CN(C)C, C6H12N2O2**

Frequencies (harmonic, cm-1): 45, 81, 95, 111, 143, 204, 204, 227, 240, 283, 311, 376, 415, 425, 446, 542, 556, 696, 839, 864, 912, 945, 985, 1014, 1079, 1085, 1098, 1124, 1140, 1187, 1202, 1207, 1341, 1357, 1366, 1387, 1425, 1438, 1442, 1473, 1487, 1487, 1488, 1498, 1522, 1535, 1701, 1828, 3002, 3006, 3049, 3061, 3077, 3079, 3106, 3111, 3113, 3115, 3130, 3157
Zero-point energy: 483.7 kJ/mol
Entropy at 298.15 K (vibrations below 60 cm^-1 counted as 60): 444.0 J/(mol K)
Rotational constants (GHz): 3.005, 0.597, 0.556

**C/C=N\OC(=O)CO, C4H7NO3**

Frequencies (harmonic, cm-1): 22, 47, 139, 146, 156, 261, 343, 370, 470, 532, 550, 552, 740, 843, 880, 940, 978, 1038, 1074, 1126, 1152, 1253, 1264, 1309, 1353, 1412, 1471, 1483, 1490, 1496, 1714, 1820, 3055, 3055, 3091, 3117, 3168, 3188, 3752
Zero-point energy: 304.1 kJ/mol
Entropy at 298.15 K (vibrations below 60 cm^-1 counted as 60): 390.7 J/(mol K)
Rotational constants (GHz): 5.600, 1.052, 0.896